## Computed acidities (isolated molecules, 298.15 K, ±2 kJ/mol)

### C#Cc1cc[nH]c1C#N

ion formed: atom | deprotonation enthalpy (kJ/mol)
C#Cc1cc[n-]c1C#N: N | 1386.8
[C-]#Cc1cc[nH]c1C#N: C | 1541.4

### COC(=O)C1CCCC(C(C)=O)N1

COC(=O)C1CCC[C-](C(C)=O)N1: C | 1508.5
[CH2-]C(=O)C1CCCC(C(=O)OC)N1: C | 1510.3
COC(=O)[C-]1CCCC(C(C)=O)N1: C | 1524.4
COC(=O)C1CCCC(C(C)=O)[N-]1: N | 1556.1

### CC(=O)ON=C[N+](=O)[O-]

[CH2-]C(=O)ON=C[N+](=O)[O-]: C | 1464.6

### CC(=O)Nc1ccc2nc(N)[nH]c2c1

CC(=O)Nc1ccc2nc(N)[n-]c2c1: N | 1397.4
CC(=O)Nc1ccc2nc([NH-])[nH]c2c1: N | 1441.3
CC(=O)[N-]c1ccc2nc(N)[nH]c2c1: N | 1462.4
[CH2-]C(=O)Nc1ccc2nc(N)[nH]c2c1: C | 1549.9

### CC(=O)OCNc1cccc(C2CC2)c1

CC(=O)OC[N-]c1cccc(C2CC2)c1: N | 1496.4
[CH2-]C(=O)OCNc1cccc(C2CC2)c1: C | 1520.9

### CC(C)NC(=O)O

CC(C)NC(=O)[O-]: O | 1452.9
CC(C)[N-]C(=O)O: N | 1495.7